**Calculated bond dissociation enthalpy by substituent (gas phase, 298.15 K, from a machine-learned potential, ±0.5 kcal/mol)**

| substituent | molecule | product | bond dissociation enthalpy (kcal/mol) |
| --- | --- | --- | --- |
| mercapto | C#CCC(N)CS | C#CC[CH]CS + [NH2] | 86.8 |
| chloro | C#CCC(N)CCl | C#CC[CH]CCl + [NH2] | 87.1 |
| trifluoromethyl | C#CCC(N)CC(F)(F)F | C#CC[CH]CC(F)(F)F + [NH2] | 87.5 |
| cyclopropyl | C#CCC(N)CC1CC1 | C#CC[CH]CC1CC1 + [NH2] | 87.9 |
| benzyl | C#CCC(N)CCc1ccccc1 | C#CC[CH]CCc1ccccc1 + [NH2] | 88.0 |
| ethyl | C#CCC(N)CCC | C#CC[CH]CCC + [NH2] | 88.1 |
| dimethylamino | C#CCC(N)CN(C)C | C#CC[CH]CN(C)C + [NH2] | 88.1 |
| acetyl | C#CCC(N)CC(C)=O | C#CC[CH]CC(C)=O + [NH2] | 88.6 |
| fluoro | C#CCC(N)CF | C#CC[CH]CF + [NH2] | 88.9 |
| carboxy | C#CCC(N)CC(=O)O | C#CC[CH]CC(=O)O + [NH2] | 88.9 |
| methoxycarbonyl | C#CCC(N)CC(=O)OC | C#CC[CH]CC(=O)OC + [NH2] | 89.1 |
| carbamoyl | C#CCC(N)CC(N)=O | C#CC[CH]CC(N)=O + [NH2] | 89.4 |